Calculated proton affinities (isolated molecules, 298.15 K, machine-learned potential, ±2 kJ/mol):

**O=C1CC([N+](=O)[O-])CCN1O**

ion formed: atom, proton affinity (kJ/mol)
- O=[N+]([O-])C1CCN(O)C(=[OH+])C1: O, 868.0

**[O-][N+]#COc1ccccc1**

- [O-][N+]#C[OH+]c1ccccc1: O, 676.3

**CCCNS(=O)(=O)CCl**

- CCCNS(=O)(=[OH+])CCl: O, 794.4

**COCC1CCC1C1CO1**

- COCC1CCC1C1C[OH+]1: O, 909.4
- C[OH+]CC1CCC1C1CO1: O, 901.8

**OCN1CCC(C(F)(F)F)C1**

- OC[NH+]1CCC(C(F)(F)F)C1: N, 927.4

**Cc1ccc(N(C)C)nn1**

- Cc1ccc(N(C)C)[nH+]n1: N, 989.5
- Cc1ccc(N(C)C)n[nH+]1: N, 987.6
- Cc1ccc([NH+](C)C)nn1: N, 919.5

**C#CCC1OC1NC(C)=O**

- C#CCC1OC1NC(C)=[OH+]: O, 893.1

**CC(C=O)=NO**

- CC(C=O)=[NH+]O: N, 818.2
- CC(C=[OH+])=NO: O, 797.4

**COC(=O)c1cc(NC(C)=O)ccn1**

- COC(=O)c1cc(NC(C)=O)cc[nH+]1: N, 972.8
- COC(=[OH+])c1cc(NC(C)=O)ccn1: O, 904.1
- COC(=O)c1cc(NC(C)=[OH+])ccn1: O, 854.1

**CS(=O)(=O)CC(N)c1ccco1**

- CS(=O)(=O)CC([NH3+])c1ccco1: N, 938.6

**CCc1n[nH]nc1Cl**

- CCc1[nH+][nH]nc1Cl: N, 838.1
- CCc1n[nH][nH+]c1Cl: N, 829.0